**Computed bond dissociation enthalpy by substituent (isolated molecules, 298.15 K, machine-learned potential, ±0.5 kcal/mol)**

| substituent | molecule | product | bond dissociation enthalpy (kcal/mol) |
| --- | --- | --- | --- |
| acetyl | CC(=O)C(O)C(=O)OCN(C)C | CC(=O)[CH]O + CN(C)CO[C]=O | 70.2 |
| methoxycarbonyl | COC(=O)C(O)C(=O)OCN(C)C | COC(=O)[CH]O + CN(C)CO[C]=O | 73.4 |
| carbamoyl | CN(C)COC(=O)C(O)C(N)=O | CN(C)CO[C]=O + NC(=O)[CH]O | 76.8 |
| dimethylamino | CN(C)COC(=O)C(O)N(C)C | CN(C)CO[C]=O + CN(C)[CH]O | 83.4 |
| mercapto | CN(C)COC(=O)C(O)S | CN(C)CO[C]=O + O[CH]S | 83.7 |
| bromo | CN(C)COC(=O)C(O)Br | CN(C)CO[C]=O + O[CH]Br | 87.7 |
| hydroxymethyl | CN(C)COC(=O)C(O)CO | CN(C)CO[C]=O + O[CH]CO | 88.7 |
| tert-butyl | CN(C)COC(=O)C(O)C(C)(C)C | CN(C)CO[C]=O + CC(C)(C)[CH]O | 88.7 |

| substituent | molecule | product | bond dissociation enthalpy (kcal/mol) |
| --- | --- | --- | --- |
| 4-methoxyphenyl | COc1ccc(C(O)C(=O)CCC(=O)O)cc1 | COc1ccc([C](O)C(=O)CCC(=O)O)cc1 + [H] | 74.8 |
| isopropenyl | C=C(C)C(O)C(=O)CCC(=O)O | C=C(C)[C](O)C(=O)CCC(=O)O + [H] | 75.7 |
| dihydroxyboryl | O=C(O)CCC(=O)C(O)B(O)O | O=C(O)CCC(=O)[C](O)B(O)O + [H] | 75.9 |
| acetyl | CC(=O)C(O)C(=O)CCC(=O)O | CC(=O)[C](O)C(=O)CCC(=O)O + [H] | 77.5 |
| carboxymethyl | O=C(O)CCC(=O)C(O)CC(=O)O | O=C(O)CCC(=O)[C](O)CC(=O)O + [H] | 81.2 |
| H | O=C(O)CCC(=O)CO | O=C(O)CCC(=O)[CH]O + [H] | 81.4 |

| substituent | molecule | product | bond dissociation enthalpy (kcal/mol) |
| --- | --- | --- | --- |
| carbamoyl | NC(=O)CNC(=O)NCC(=O)O | [NH]CC(N)=O + O=[C]NCC(=O)O | 94.6 |
| tert-butyl | CC(C)(C)CNC(=O)NCC(=O)O | CC(C)(C)C[NH] + O=[C]NCC(=O)O | 94.7 |
| methyl | CCNC(=O)NCC(=O)O | CC[NH] + O=[C]NCC(=O)O | 94.8 |
| amino | NCNC(=O)NCC(=O)O | [NH]CN + O=[C]NCC(=O)O | 95.1 |
| chloro | O=C(O)CNC(=O)NCCl | O=[C]NCC(=O)O + [NH]CCl | 95.2 |
| hydroxy | O=C(O)CNC(=O)NCO | O=[C]NCC(=O)O + [NH]CO | 96.6 |
| methylsulfonyl | CS(=O)(=O)CNC(=O)NCC(=O)O | CS(=O)(=O)C[NH] + O=[C]NCC(=O)O | 97.2 |
| acetoxy | CC(=O)OCNC(=O)NCC(=O)O | CC(=O)OC[NH] + O=[C]NCC(=O)O | 97.9 |